**Reaction thermochemistry (computed, gas phase, 298.15 K, from a machine-learned potential, ±0.03 eV)**

| reaction | type | reaction enthalpy (eV) | Gibbs energy of reaction (eV) |
| --- | --- | --- | --- |
| S[SiH2]CCl + Cl ⇌ C[SiH2]S + ClCl | reverse of the chlorination of a saturated carbon | 1.054 | 1.032 |
| CS(=O)(=O)[SiH2]CCl + Cl ⇌ C[SiH2]S(C)(=O)=O + ClCl | reverse of the chlorination of a saturated carbon | 0.976 | 0.938 |
| C[SiH2]S(=O)(=O)CCl + Cl ⇌ C[SiH2]S(C)(=O)=O + ClCl | reverse of the chlorination of a saturated carbon | 1.029 | 1.007 |
| C[SiH2]c1ccc(C)c(Cl)c1 + Cl ⇌ C[SiH2]c1ccc(C)cc1 + ClCl | reverse of the chlorination of the aromatic ring | 1.320 | 1.270 |
| C[SiH2]c1ccc(CCl)cc1 + Cl ⇌ C[SiH2]c1ccc(C)cc1 + ClCl | reverse of the chlorination of a saturated carbon | 1.174 | 1.130 |
| C[SiH2]c1ccc(C)cc1Cl + Cl ⇌ C[SiH2]c1ccc(C)cc1 + ClCl | reverse of the chlorination of the aromatic ring | 1.348 | 1.313 |
| C[SiH2]c1ccc(C)cc1[N+](=O)[O-] + O ⇌ C[SiH2]c1ccc(C)cc1 + O[N+](=O)[O-] | reverse of the nitration of the aromatic ring with nitric acid | 1.423 | 1.331 |
| C[SiH2]c1ccc(Cl)cc1[N+](=O)[O-] + O ⇌ C[SiH2]c1ccc(Cl)cc1 + O[N+](=O)[O-] | reverse of the nitration of the aromatic ring with nitric acid | 1.342 | 1.249 |
| C[SiH2]c1ccc(Cl)c([N+](=O)[O-])c1 + O ⇌ C[SiH2]c1ccc(Cl)cc1 + O[N+](=O)[O-] | reverse of the nitration of the aromatic ring with nitric acid | 1.013 | 0.952 |
| ClC[SiH2]c1ccc(Cl)cc1 + Cl ⇌ C[SiH2]c1ccc(Cl)cc1 + ClCl | reverse of the chlorination of a saturated carbon | 1.059 | 1.024 |
| C[SiH2]c1ccc(Cl)c(Cl)c1 + Cl ⇌ C[SiH2]c1ccc(Cl)cc1 + ClCl | reverse of the chlorination of the aromatic ring | 1.185 | 1.159 |